## Tautomers, calculated (isolated molecules, 298.15 K, machine-learned potential, ±1.9 kJ/mol)

tautomer A: tautomer B, ΔH (A to B) (kJ/mol), ΔG (A to B) (kJ/mol)
CC(C)C(Br)CC=[N+]([O-])O: CC(C)C(Br)CC[N+](=O)[O-], -47.4, -45.9
CC(=O)C=COC(C)=O: C=C(O)C=COC(C)=O, 45.4, 47.4
C=C(O)OC=CC(C)=O: C=C(O)C=COC(C)=O, -63.2, -62.6
C=C(O)C=COC(=C)O: C=C(O)C=COC(C)=O, -111.9, -114.7
C=C(O)OCCCC: CCCCOC(C)=O, -107.1, -109.7
CC=C1C=CC([N+](=O)[O-])=N1: C=Cc1ccc([N+](=O)[O-])[nH]1, -50.7, -49.8
C=C(O)C(C)CC(F)(F)F: CC(=O)C(C)CC(F)(F)F, -49.1, -51.6
CC(O)=C(C)CC(F)(F)F: CC(=O)C(C)CC(F)(F)F, -44.1, -44.6
CC(=O)Oc1c[nH]c(C(=N)O)n1: CC(=O)Oc1c[nH]c(C(N)=O)n1, -52.7, -54.7
CC(=O)Oc1cnc(C(N)=O)[nH]1: CC(=O)Oc1c[nH]c(C(N)=O)n1, -13.4, -12.6
CC(=O)OC1=NC(=C(N)O)N=C1: CC(=O)Oc1c[nH]c(C(N)=O)n1, -78.3, -78.8
C=C(O)OC1=NC(=C(N)O)N=C1: CC(=O)Oc1c[nH]c(C(N)=O)n1, -170.2, -174.6